Calculated conformers (gas phase, atoms numbered as in the SMILES, hydrogens last, machine-learned potential, ±0.1 kcal/mol)

C[C@H](N)C[C@@]12C[C@]1(CN)CCS2:

conformer: shape, energy above the lowest (kcal/mol)
1: C1-C2-N3-H17 52°; C1-C2-C4-C5 174°; C2-C4-C5-C6 -173°; C6-C7-C8-N9 157°; C7-C8-N9-H25 -68°; hydrogen bond N9-H···N3 2.17 Å, 0.00
2: C1-C2-N3-H17 57°; C1-C2-C4-C5 -63°; C2-C4-C5-C6 89°; C6-C7-C8-N9 150°; C7-C8-N9-H25 174°, 2.86
3: C1-C2-N3-H17 58°; C1-C2-C4-C5 -58°; C2-C4-C5-C6 90°; C6-C7-C8-N9 147°; C7-C8-N9-H25 65°, 3.78
4: C1-C2-N3-H17 165°; C1-C2-C4-C5 173°; C2-C4-C5-C6 -172°; C6-C7-C8-N9 154°; C7-C8-N9-H25 -179°, 3.84
5: C1-C2-N3-H17 -57°; C1-C2-C4-C5 -57°; C2-C4-C5-C6 92°; C6-C7-C8-N9 -83°; C7-C8-N9-H25 176°, 4.72

C[C@H](N)CO[C@@]1(C(C)(C)C)CCC[C@H]1Sc1ccccn1:

1: C1-C2-N3-H26 -68°; C1-C2-C4-O5 62°; C2-C4-O5-C6 -179°; C4-O5-C6-C7 -177°; O5-C6-C7-C8 174°, 0.00
2: C1-C2-N3-H26 63°; C1-C2-C4-O5 -180°; C2-C4-O5-C6 -175°; C4-O5-C6-C7 -103°; O5-C6-C7-C8 -157°, 0.37
3: C1-C2-N3-H26 -68°; C1-C2-C4-O5 64°; C2-C4-O5-C6 -171°; C4-O5-C6-C7 -73°; O5-C6-C7-C8 -152°, 0.61
4: C1-C2-N3-H26 66°; C1-C2-C4-O5 -58°; C2-C4-O5-C6 -170°; C4-O5-C6-C7 -75°; O5-C6-C7-C8 90°, 1.50
5: C1-C2-N3-H26 -61°; C1-C2-C4-O5 -62°; C2-C4-O5-C6 -175°; C4-O5-C6-C7 -118°; O5-C6-C7-C8 -43°, 2.42

C[C@H](N)CO[C@@]1(C(C)(C)C)CCC[C@@H]1Sc1ccccn1:

1: C1-C2-N3-H26 62°; C1-C2-C4-O5 -178°; C2-C4-O5-C6 -143°; C4-O5-C6-C7 -164°; O5-C6-C7-C8 -170°, 0.00
2: C1-C2-N3-H26 -61°; C1-C2-C4-O5 -66°; C2-C4-O5-C6 156°; C4-O5-C6-C7 -178°; O5-C6-C7-C8 -173°, 1.70
3: C1-C2-N3-H26 50°; C1-C2-C4-O5 64°; C2-C4-O5-C6 -173°; C4-O5-C6-C7 95°; O5-C6-C7-C8 -52°, 2.58
4: C1-C2-N3-H26 62°; C1-C2-C4-O5 -179°; C2-C4-O5-C6 -175°; C4-O5-C6-C7 100°; O5-C6-C7-C8 -173°, 3.21
5: C1-C2-N3-H26 -68°; C1-C2-C4-O5 63°; C2-C4-O5-C6 -161°; C4-O5-C6-C7 -74°; O5-C6-C7-C8 87°, 5.51